## Bond dissociation enthalpies (calculated, isolated molecules, 298.15 K, some bonds left out, machine-learned potential, ±2 kJ/mol)

### CC(CO)CCC=O

| bond | radicals formed | bond dissociation enthalpy (kJ/mol) |
| --- | --- | --- |
| O-H | CC(C[O])CCC=O + hydrogen atom, [H] | 439.1 |
| C-H | [CH2]C(CO)CCC=O + hydrogen atom, [H] | 425.6 |
| C-H | CC([CH]CC=O)CO + hydrogen atom, [H] | 409.9 |
| C-H | C[C](CO)CCC=O + hydrogen atom, [H] | 407.7 |
| C-O | [CH2]C(C)CCC=O + hydroxyl radical, [OH] | 394.6 |
| C-H | CC([CH]O)CCC=O + hydrogen atom, [H] | 390.9 |
| C-H | CC(CO)C[CH]C=O + hydrogen atom, [H] | 377.0 |
| C-H | CC(CO)CC[C]=O + hydrogen atom, [H] | 371.9 |
| C-C | methyl radical, [CH3] + O=CCC[CH]CO | 368.9 |
| C-C | C[CH]CO + [CH2]CC=O | 368.0 |
| C-C | C[CH]CCC=O + [CH2]O | 355.6 |
| C-C | [CH2]CC(C)CO + formyl radical, [CH]=O | 351.6 |
| C-C | [CH2]C(C)CO + [CH2]C=O | 345.3 |

### O=C(O)CNc1cccc(-c2ccccc2)c1

| bond | radicals formed | bond dissociation enthalpy (kJ/mol) |
| --- | --- | --- |
| C-C | O=C(O)CNc1c[c]ccc1 + phenyl radical, [c]1ccccc1 | 493.3 |
| C-H | O=C(O)CNc1cc[c]c(-c2ccccc2)c1 + hydrogen atom, [H] | 475.7 |
| C-H | O=C(O)CNc1[c]ccc(-c2ccccc2)c1 + hydrogen atom, [H] | 473.3 |
| C-H | O=C(O)CNc1cccc(-c2cc[c]cc2)c1 + hydrogen atom, [H] | 472.5 |
| C-H | O=C(O)CNc1[c]c(-c2ccccc2)ccc1 + hydrogen atom, [H] | 471.1 |
| C-H | O=C(O)CNc1cccc(-c2[c]cccc2)c1 + hydrogen atom, [H] | 470.8 |
| C-H | O=C(O)CNc1cccc(-c2c[c]ccc2)c1 + hydrogen atom, [H] | 470.8 |
| C-H | O=C(O)CNc1c[c]cc(-c2ccccc2)c1 + hydrogen atom, [H] | 470.6 |
| C-O | O=[C]CNc1cccc(-c2ccccc2)c1 + hydroxyl radical, [OH] | 463.2 |
| C-N | [NH]CC(=O)O + [c]1cccc(-c2ccccc2)c1 | 422.4 |
| N-H | O=C(O)C[N]c1cccc(-c2ccccc2)c1 + hydrogen atom, [H] | 368.2 |
| C-C | O=[C]O + [CH2]Nc1cccc(-c2ccccc2)c1 | 350.6 |
| C-H | O=C(O)[CH]Nc1cccc(-c2ccccc2)c1 + hydrogen atom, [H] | 327.7 |
| C-N | [CH2]C(=O)O + [NH]c1cccc(-c2ccccc2)c1 | 290.8 |

### CC(C)C1CCC(F)CC1

| bond | radicals formed | bond dissociation enthalpy (kJ/mol) |
| --- | --- | --- |
| C-F | CC(C)C1CC[CH]CC1 + fluorine atom, [F] | 483.9 |
| C-H | [CH2]C(C)C1CCC(F)CC1 + hydrogen atom, [H] | 424.0 |
| C-H | CC(C)C1C[CH]C(F)CC1 + hydrogen atom, [H] | 419.1 |
| C-H | CC(C)C1[CH]CC(F)CC1 + hydrogen atom, [H] | 412.7 |
| C-H | CC(C)C1CC[C](F)CC1 + hydrogen atom, [H] | 411.6 |
| C-H | CC(C)[C]1CCC(F)CC1 + hydrogen atom, [H] | 406.2 |
| C-H | C[C](C)C1CCC(F)CC1 + hydrogen atom, [H] | 403.4 |
| C-C | methyl radical, [CH3] + C[CH]C1CCC(F)CC1 | 364.2 |
| C-C | isopropyl radical, C[CH]C + FC1CC[CH]CC1 | 358.6 |

### COCOC(=O)NCC(=O)O

| bond | radicals formed | bond dissociation enthalpy (kJ/mol) |
| --- | --- | --- |
| O-H | COCOC(=O)NCC([O])=O + hydrogen atom, [H] | 463.4 |
| N-H | COCOC(=O)[N]CC(=O)O + hydrogen atom, [H] | 459.6 |
| C-O | COCOC(=O)NC[C]=O + hydroxyl radical, [OH] | 458.8 |
| C-N | COCO[C]=O + [NH]CC(=O)O | 416.9 |
| C-H | [CH2]OCOC(=O)NCC(=O)O + hydrogen atom, [H] | 410.7 |
| C-H | CO[CH]OC(=O)NCC(=O)O + hydrogen atom, [H] | 407.7 |
| C-O | COC[O] + O=[C]NCC(=O)O | 400.3 |
| C-N | COCOC([NH])=O + [CH2]C(=O)O | 381.9 |
| C-O | [CH2]OC + [O]C(=O)NCC(=O)O | 374.9 |
| C-O | methoxy radical, C[O] + [CH2]OC(=O)NCC(=O)O | 368.5 |
| C-C | [CH2]NC(=O)OCOC + O=[C]O | 354.2 |
| C-H | COCOC(=O)N[CH]C(=O)O + hydrogen atom, [H] | 348.5 |
| C-O | methyl radical, [CH3] + [O]COC(=O)NCC(=O)O | 340.6 |

### COC(=O)c1cccc(OCC=O)c1

| bond | radicals formed | bond dissociation enthalpy (kJ/mol) |
| --- | --- | --- |
| C-H | COC(=O)c1[c]ccc(OCC=O)c1 + hydrogen atom, [H] | 478.7 |
| C-H | COC(=O)c1[c]c(OCC=O)ccc1 + hydrogen atom, [H] | 474.4 |
| C-H | COC(=O)c1c[c]cc(OCC=O)c1 + hydrogen atom, [H] | 473.7 |
| C-H | COC(=O)c1cc[c]c(OCC=O)c1 + hydrogen atom, [H] | 473.3 |
| C-C | CO[C]=O + O=CCOc1c[c]ccc1 | 450.0 |
| C-O | COC(=O)c1c[c]ccc1 + [O]CC=O | 424.8 |
| C-O | methoxy radical, C[O] + O=[C]c1cccc(OCC=O)c1 | 420.5 |
| C-H | [CH2]OC(=O)c1cccc(OCC=O)c1 + hydrogen atom, [H] | 413.9 |
| C-H | COC(=O)c1cccc(OC[C]=O)c1 + hydrogen atom, [H] | 373.7 |
| C-O | methyl radical, [CH3] + [O]C(=O)c1cccc(OCC=O)c1 | 368.8 |
| C-H | COC(=O)c1cccc(O[CH]C=O)c1 + hydrogen atom, [H] | 356.7 |
| C-C | [CH2]Oc1cccc(C(=O)OC)c1 + formyl radical, [CH]=O | 330.3 |
| C-O | COC(=O)c1cccc([O])c1 + [CH2]C=O | 244.0 |

### CC#CC=C(O)C[Si](C)(C)C

| bond | radicals formed | bond dissociation enthalpy (kJ/mol) |
| --- | --- | --- |
| C-C | [C]#CC + [CH]=C(O)C[Si](C)(C)C | 602.0 |
| C-O | CC#CC=[C]C[Si](C)(C)C + hydroxyl radical, [OH] | 473.1 |
| C-C | methyl radical, [CH3] + [C]#CC=C(O)C[Si](C)(C)C | 465.0 |
| C-C | CC#CC=[C]O + [CH2][Si](C)(C)C | 447.4 |
| C-H | CC#C[C]=C(O)C[Si](C)(C)C + hydrogen atom, [H] | 442.6 |
| C-H | [CH2][Si](C)(C)CC(O)=CC#CC + hydrogen atom, [H] | 423.6 |
| C-Si | CC#CC=C(O)C[Si](C)C + methyl radical, [CH3] | 388.0 |
| C-H | [CH2]C#CC=C(O)C[Si](C)(C)C + hydrogen atom, [H] | 362.6 |
| C-H | CC#CC=C(O)[CH][Si](C)(C)C + hydrogen atom, [H] | 357.8 |
| O-H | CC#CC=C([O])C[Si](C)(C)C + hydrogen atom, [H] | 326.9 |
| C-Si | [CH2]C(O)=CC#CC + C[Si](C)C | 322.4 |

### O=C(Nc1ccccn1)NC1CSCN1

| bond | radicals formed | bond dissociation enthalpy (kJ/mol) |
| --- | --- | --- |
| C-H | O=C(Nc1cc[c]cn1)NC1CSCN1 + hydrogen atom, [H] | 481.3 |
| C-H | O=C(Nc1[c]cccn1)NC1CSCN1 + hydrogen atom, [H] | 475.4 |
| C-H | O=C(Nc1c[c]ccn1)NC1CSCN1 + hydrogen atom, [H] | 470.5 |
| C-N | [NH]C(=O)NC1CSCN1 + [c]1ccccn1 | 458.5 |
| C-H | O=C(Nc1ccc[c]n1)NC1CSCN1 + hydrogen atom, [H] | 455.3 |
| N-H | O=C([N]C1CSCN1)Nc1ccccn1 + hydrogen atom, [H] | 442.3 |
| N-H | O=C([N]c1ccccn1)NC1CSCN1 + hydrogen atom, [H] | 421.5 |
| C-N | O=[C]Nc1ccccn1 + [NH]C1CSCN1 | 412.5 |
| N-H | O=C(Nc1ccccn1)NC1CSC[N]1 + hydrogen atom, [H] | 399.3 |
| C-H | O=C(N[C]1CSCN1)Nc1ccccn1 + hydrogen atom, [H] | 392.5 |
| C-H | O=C(Nc1ccccn1)NC1[CH]SCN1 + hydrogen atom, [H] | 388.3 |
| C-N | [NH]C(=O)Nc1ccccn1 + [CH]1CSCN1 | 381.8 |
| C-N | O=[C]NC1CSCN1 + [NH]c1ccccn1 | 375.5 |
| C-H | O=C(Nc1ccccn1)NC1CS[CH]N1 + hydrogen atom, [H] | 373.4 |

### C#Cc1ccncc1CN

| bond | radicals formed | bond dissociation enthalpy (kJ/mol) |
| --- | --- | --- |
| C-C | [C]#C + NCc1[c]ccnc1 | 583.5 |
| C-H | [C]#Cc1ccncc1CN + hydrogen atom, [H] | 553.8 |
| C-H | C#Cc1[c]cncc1CN + hydrogen atom, [H] | 477.7 |
| C-H | C#Cc1c[c]ncc1CN + hydrogen atom, [H] | 450.8 |
| C-H | C#Cc1ccn[c]c1CN + hydrogen atom, [H] | 449.4 |
| N-H | C#Cc1ccncc1C[NH] + hydrogen atom, [H] | 423.2 |
| C-C | C#Cc1[c]cncc1 + [CH2]N | 411.0 |
| C-H | C#Cc1ccncc1[CH]N + hydrogen atom, [H] | 328.5 |
| C-N | C#Cc1ccncc1[CH2] + amino radical, [NH2] | 306.0 |